Conformers of Oc1cccc2c1CCCC2 (computed, gas phase, atoms numbered as in the SMILES, hydrogens last, machine-learned potential, ±0.4 kJ/mol)

conformer: shape; relative energy (kJ/mol)
- 1: H12-O1-C2-C3 1°; 0.00
- 2: H12-O1-C2-C3 -178°; 1.42
- 3: H12-O1-C2-C3 0°; 12.04
- 4: H12-O1-C2-C3 -179°; 14.63